Calculated geometry of Nc1nc(NCC[C@H]2CCC[C@@H]3OCNC[C@H]23)n[nH]1, C12H22N6O (gas phase, Å, at the energy minimum)

Rotational constants (GHz): 0.684, 0.194, 0.168

41
Nc1nc(NCC[C@H]2CCC[C@@H]3OCNC[C@H]23)n[nH]1
N 1.9406 -5.2491 -2.6398
C 1.8081 -3.9188 -2.3035
N 2.0889 -3.3976 -1.1282
C 1.8780 -2.0623 -1.3447
N 1.9982 -1.1551 -0.3234
C 2.1315 0.2507 -0.6641
C 1.8947 1.1278 0.5522
C 0.5053 1.0238 1.1822
C 0.4230 1.9656 2.3824
C -0.9041 1.8426 3.1374
C -2.0996 1.6471 2.1857
C -1.7427 2.1615 0.7973
O -2.8670 2.2777 -0.0698
C -3.3648 1.0247 -0.5191
N -2.4025 0.2286 -1.2216
C -1.2239 0.0101 -0.3890
C -0.6279 1.3087 0.1687
N 1.4900 -1.7300 -2.5608
N 1.4304 -2.9685 -3.1683
H 1.2085 -5.6048 -3.2322
H 2.0622 -5.8186 -1.8183
H 2.6038 -1.4870 0.4098
H 3.1153 0.4671 -1.0945
H 1.4016 0.4658 -1.4423
H 2.6455 0.8938 1.3143
H 2.0701 2.1671 0.2586
H 0.3750 -0.0005 1.5488
H 0.5586 2.9917 2.0291
H 1.2542 1.7677 3.0621
H -0.8502 1.0021 3.8303
H -1.0523 2.7362 3.7445
H -2.3627 0.5899 2.1344
H -2.9805 2.1767 2.5471
H -1.3909 3.1895 0.8982
H -3.7273 0.4413 0.3325
H -4.2007 1.2637 -1.1705
H -2.1343 0.7025 -2.0757
H -1.5249 -0.6347 0.4417
H -0.4832 -0.5461 -0.9604
H -0.2265 1.8832 -0.6743
H 1.2826 -3.0342 -4.1567